Computed electron affinities of radicals (isolated molecules, 298.15 K, ±2 kJ/mol)

radical: anion | electron affinity (kJ/mol)
[NH]Cc1cccc(CO)n1: [NH-]Cc1cccc(CO)n1 | 116
CC(=O)NC1CN(C[NH])CCO1: CC(=O)NC1CN(C[NH-])CCO1 | 129
[CH2]C(=O)NC1CN(CN)CCO1: [CH2-]C(=O)NC1CN(CN)CCO1 | 170
CCCNC(=O)[C](N)C(C)=O: CCCNC(=O)[C-](N)C(C)=O | 179
CC(=O)N[C]1CC(CO)CCC1=O: CC(=O)N[C-]1CC(CO)CCC1=O | 184
[CH2]C(=O)NC1CC(CO)CCC1=O: [CH2-]C(=O)NC1CC(CO)CCC1=O | 195
CC(=O)NC1CC(CO)C[CH]C1=O: CC(=O)NC1CC(CO)C[CH-]C1=O | 212
[CH2]C(=O)Nc1nc(CC)cs1: [CH2-]C(=O)Nc1nc(CC)cs1 | 214
O=C(O)[CH]C#CCCO: O=C(O)[CH-]C#CCCO | 216
NCc1cccc(C[O])n1: NCc1cccc(C[O-])n1 | 218
[CH2]C(=O)C(N)C(=O)NCCC: [CH2-]C(=O)C(N)C(=O)NCCC | 228
[CH2]C(=O)Oc1cc(OC)cc(-c2ccccc2)n1: [CH2-]C(=O)Oc1cc(OC)cc(-c2ccccc2)n1 | 233
CC(=O)NC1CC(C[O])CCC1=O: CC(=O)NC1CC(C[O-])CCC1=O | 248
CC(=O)[N]C1CN(CN)CCO1: CC(=O)[N-]C1CN(CN)CCO1 | 285
CCc1csc([N]C(C)=O)n1: CCc1csc([N-]C(C)=O)n1 | 285
C1CC2=N[N]N=C2C1: C1Cc2n[n-]nc2C1 | 296
CC(=O)[N]C1CC(CO)CCC1=O: CC(=O)[N-]C1CC(CO)CCC1=O | 306
CCC[N]C(=O)C(N)C(C)=O: CCC[N-]C(=O)C(N)C(C)=O | 311
[C]#CC#CCC1CCC1: [C-]#CC#CCC1CCC1 | 321
C1=Nc2cncnc2[N]1: c1ncc2nc[n-]c2n1 | 370
[O]C(=O)CC#CCCO: O=C([O-])CC#CCCO | 386
CCOP(=O)(O)OP([O])(=O)O: CCOP(=O)(O)OP(=O)([O-])O | 505
CCOP([O])(=O)OP(=O)(O)O: CCOP(=O)([O-])OP(=O)(O)O | 523